Tautomeric equilibria (calculated, gas phase, 298.15 K, ±0.4 to 0.9 kcal/mol)

tautomer A,tautomer B,ΔH (A to B) (kcal/mol),ΔG (A to B) (kcal/mol)
COC(=O)C(=O)C(=O)C(C)C,C=C(C)C(=O)C(O)C(=O)OC,1.1,2.1
COC(=O)C(=O)C(=O)C(C)C,C=C(C)C(O)C(=O)C(=O)OC,7.5,8.0
COC(=O)C(=O)C(=O)C(C)C,C=C(C)C(O)=C(O)C(=O)OC,3.3,5.1
COC(=O)C(=O)C(=O)C(C)C,C=C(C)C(=O)C(=O)C(O)OC,18.9,19.3
c1n[nH]c2c1CCCN2,C1=C2CCCN=C2NN1,17.3,17.4
c1n[nH]c2c1CCCN2,c1[nH]nc2c1CCCN2,-2.6,-2.5
c1n[nH]c2c1CCCN2,C1=NNC2=NCCCC12,13.6,13.1
c1n[nH]c2c1CCCN2,C1=NN=C2NCCCC12,14.0,14.1
NC(C(=O)O)C(=O)NCBr,NC(C(=O)NCBr)=C(O)O,9.6,9.8
NC(C(=O)O)C(=O)NCBr,N=C(C(=O)O)C(O)NCBr,26.3,25.7
NC(C(=O)O)C(=O)NCBr,N=C(C(O)=NCBr)C(O)O,36.5,36.0
NC(C(=O)O)C(=O)NCBr,NC(C(=O)O)=C(O)NCBr,7.8,8.2
CC(=O)OC(C=O)C=Cc1ccc(C#N)cc1,C=C(O)OC(C=Cc1ccc(C#N)cc1)=CO,27.6,28.6
CC(=O)OC(C=O)C=Cc1ccc(C#N)cc1,C=C(O)OC(C=O)C=Cc1ccc(C#N)cc1,26.4,26.7
CC(=O)OC(C=O)C=Cc1ccc(C#N)cc1,CC(=O)OC(C=Cc1ccc(C#N)cc1)=CO,1.0,1.9
ON=C(CCc1ccccc1)C(F)F,O=NC(CCc1ccccc1)C(F)F,17.5,16.9
C=Cc1sc(NC)c(S(=O)(=O)Nc2cccnc2)c1OC,CC=C1SC(=NC)C(S(=O)(=O)Nc2cccnc2)=C1OC,4.6,3.8
C=Cc1sc(NC)c(S(=O)(=O)Nc2cccnc2)c1OC,C=CC1=C(OC)C(S(=O)(=O)Nc2cccnc2)C(=NC)S1,12.7,12.7
CC(=O)OCC(O)CCl,C=C(O)OCC(O)CCl,26.7,26.4
NC(=O)c1ccc(N)cc1,N=C1C=CC(C(=N)O)C=C1,39.5,39.5
NC(=O)c1ccc(N)cc1,N=C(O)c1ccc(N)cc1,11.3,11.6
NC(=O)c1ccc(N)cc1,N=C1C=CC(C(N)=O)C=C1,27.5,27.1
NC(=O)c1ccc(N)cc1,N=C1C=CC(=C(N)O)C=C1,36.4,36.3
NC(=O)c1ncccc1S,NC(=O)C1=NC=CCC1=S,35.0,34.4
NC(=O)c1ncccc1S,N=C(O)C1N=CC=CC1=S,45.9,45.6
NC(=O)c1ncccc1S,N=C(O)C1=NC=CCC1=S,46.6,46.4
NC(=O)c1ncccc1S,NC(O)=C1N=CC=CC1=S,10.3,11.4
Cc1ccc(CC(=O)CC(F)F)cc1,Cc1ccc(C=C(O)CC(F)F)cc1,6.5,6.9
Cc1ccc(CC(=O)CC(F)F)cc1,Cc1ccc(CC(O)=CC(F)F)cc1,9.8,10.0
CC(=O)OC(=O)CCF,C=C(O)OC(=O)CCF,17.8,18.7
CC(=O)OC(=O)CCF,CC(=O)OC(O)=CCF,15.9,15.8
CC(=O)OC(=O)CCF,C=C(O)OC(O)=CCF,42.1,42.5